Relaxed molecules: calculated positions (Å); atoms in the order of the SMILES, hydrogens last

atom x y z
C1 -0.814 0.642 -3.020
C2 -0.563 -0.193 -2.187
C3 -0.242 -1.173 -1.149
C4 0.023 -0.525 0.220
C5 1.196 0.441 0.153
C6 2.528 -0.201 -0.119
O7 2.715 -1.391 -0.191
C8 -1.247 0.155 0.732
C9 -1.167 0.644 2.157
F10 -0.870 -0.417 3.006
H11 -1.039 1.361 -3.769
H12 -1.073 -1.875 -1.054
H13 0.632 -1.747 -1.452
H14 0.285 -1.334 0.904
H15 1.030 1.207 -0.613
H16 1.320 0.988 1.093
H17 3.370 0.503 -0.240
H18 -2.078 -0.550 0.659
H19 -1.497 1.006 0.092
H20 -2.120 1.062 2.478
H21 -0.390 1.395 2.299

Bonds of each atom but hydrogen, with their lengths:
C1: C2 1.206, H11 1.062
C2: C1 1.206, C3 1.463
C3: C2 1.463, C4 1.538, H12 1.092, H13 1.089
C4: C3 1.538, C5 1.521, C8 1.529, H14 1.091
C5: C4 1.521, C6 1.503, H15 1.096, H16 1.095
C6: C5 1.503, O7 1.207, H17 1.104
O7: C6 1.207
C8: C4 1.529, C9 1.509, H18 1.092, H19 1.094
C9: C8 1.509, F10 1.391, H20 1.089, H21 1.090
F10: C9 1.391

Double bond: C6=O7
Triple bond: C1#C2

C4 [C@@H]: H14, C5, C8 clockwise seen from C3

SMILES: C#CC[C@@H](CC=O)CCF

---

atom x y z
C1 4.948 -1.911 -1.474
C2 3.796 -1.491 -0.931
C3 3.582 -1.405 0.500
C4 2.454 -0.982 1.113
C5 1.247 -0.520 0.468
C6 0.171 -0.112 1.171
C7 -1.094 0.381 0.639
C8 -1.377 0.463 -0.731
C9 -2.592 0.946 -1.186
C10 -3.575 1.370 -0.287
N11 -4.818 1.803 -0.747
C12 -3.308 1.288 1.080
C13 -2.089 0.803 1.526
H14 5.782 -2.205 -0.851
H15 5.079 -1.968 -2.543
H16 2.984 -1.207 -1.588
H17 4.413 -1.715 1.122
H18 2.440 -0.977 2.197
H19 1.220 -0.501 -0.614
H20 0.238 -0.142 2.255
H21 -0.642 0.145 -1.457
H22 -2.787 0.994 -2.249
H23 -5.306 2.416 -0.115
H24 -4.810 2.172 -1.683
H25 -4.060 1.604 1.792
H26 -1.898 0.751 2.591

Bonds of each atom but hydrogen, with their lengths:
C1: C2 1.341, H14 1.082, H15 1.079
C2: C1 1.341, C3 1.449, H16 1.082
C3: C2 1.449, C4 1.352, H17 1.083
C4: C3 1.352, C5 1.444, H18 1.084
C5: C4 1.444, C6 1.348, H19 1.083
C6: C5 1.348, C7 1.458, H20 1.086
C7: C6 1.458, C8 1.401, C13 1.398
C8: C7 1.401, C9 1.384, H21 1.081
C9: C8 1.384, C10 1.398, H22 1.082
C10: C9 1.398, N11 1.394, C12 1.395
N11: C10 1.394, H23 1.007, H24 1.006
C12: C10 1.395, C13 1.386, H25 1.083
C13: C7 1.398, C12 1.386, H26 1.083

Double bonds: C1=C2, C3=C4, C5=C6
Aromatic bonds: C7:C8, C7:C13, C8:C9, C9:C10, C10:C12, C12:C13

C3=C4 Z: C2 and C5 on the same side
C5=C6 E: C4 and C7 on opposite sides

SMILES: C=C/C=C\C=C\c1ccc(N)cc1

---

atom x y z
C1 -0.776 -1.163 1.712
C2 -0.608 -1.299 0.396
C3 0.558 -0.811 -0.375
C4 1.468 0.259 0.152
C5 0.548 0.565 -1.001
C6 -0.600 1.484 -0.758
Cl7 -1.951 1.142 -1.890
H8 -1.664 -1.537 2.200
H9 -0.032 -0.685 2.333
H10 -1.378 -1.796 -0.183
H11 1.028 -1.567 -0.993
H12 2.525 0.179 -0.045
H13 1.216 0.700 1.105
H14 0.994 0.645 -1.982
H15 -1.002 1.361 0.244
H16 -0.326 2.523 -0.917

Bonds of each atom but hydrogen, with their lengths:
C1: C2 1.334, H8 1.080, H9 1.081
C2: C1 1.334, C3 1.481, H10 1.084
C3: C2 1.481, C4 1.500, C5 1.512, H11 1.084
C4: C3 1.500, C5 1.506, H12 1.078, H13 1.080
C5: C3 1.512, C4 1.506, C6 1.490, H14 1.081
C6: C5 1.490, Cl7 1.795, H15 1.087, H16 1.086
Cl7: C6 1.795

Double bond: C1=C2

SMILES: C=C[C@@H]1C[C@@H]1CCl